Distorted molecules: computed positions (Å), displacements from the relaxed shape (Å), forces (meV/Å, ±9) and work on the way back, half of force times distance (meV); atoms in the order of the SMILES, hydrogens last

N#Cc1ccc([C@H](O)/C=C\C(=O)O)cc1

N1: at (-1.897, -4.677, -3.305); moved by (0.001, -0.041, 0.029); force (66, 280, 123); work (4)
C2: at (-1.518, -3.803, -2.641); moved by (-0.009, -0.006, -0.004); force (54, -124, 126); work (0)
C3: at (-1.024, -2.753, -1.784); moved by (0.002, 0.004, -0.008); force (-128, -114, 182); work (1)
C4: at (-0.295, -1.686, -2.341); moved by (0.013, 0.000, -0.027); force (-636, -958, 582); work (12)
C5: at (0.141, -0.714, -1.478); moved by (-0.011, -0.029, -0.001); force (506, 1068, -889); work (18)
C6: at (-0.108, -0.742, -0.129); moved by (-0.015, -0.007, -0.026); force (-94, 306, 2225); work (29)
C7: at (0.388, 0.379, 0.790); moved by (-0.028, -0.002, 0.016); force (1612, 212, -519); work (27)
O8: at (0.143, 0.054, 2.139); moved by (0.024, -0.032, 0.017); force (-479, -112, -188); work (6)
C9: at (-0.196, 1.737, 0.388); moved by (-0.004, 0.029, 0.031); force (-1069, -2529, -1103); work (52)
C10: at (0.231, 2.921, 0.736); moved by (0.000, 0.005, -0.016); force (504, 816, 604); work (3)
C11: at (1.358, 3.100, 1.660); moved by (-0.001, -0.012, -0.018); force (-581, 2386, -612); work (9)
O12: at (1.818, 2.286, 2.389); moved by (-0.036, 0.019, -0.002); force (837, -1458, 1026); work (30)
O13: at (1.792, 4.396, 1.661); moved by (-0.005, 0.015, -0.005); force (-638, -561, -646); work (1)
C14: at (-0.803, -1.798, 0.465); moved by (0.002, 0.007, 0.037); force (139, -656, -4209); work (80)
C15: at (-1.279, -2.814, -0.396); moved by (-0.006, 0.000, 0.009); force (484, 687, -106); work (2)
H16: at (-0.096, -1.650, -3.396); moved by (0.020, 0.000, -0.019); force (24, 23, -165); work (-2)
H17: at (0.670, 0.132, -1.910); moved by (-0.042, -0.011, -0.017); force (70, -35, 182); work (3)
H18: at (1.517, 0.451, 0.679); moved by (0.016, 0.001, 0.037); force (-1105, -62, -176); work (12)
H19: at (0.656, 0.692, 2.645); moved by (-0.001, -0.009, 0.009); force (94, 72, 74); work (0)
H20: at (-1.043, 1.654, -0.315); moved by (-0.003, -0.013, 0.001); force (369, 242, 483); work (2)
H21: at (-0.302, 3.771, 0.386); moved by (-0.051, -0.042, -0.007); force (27, 704, -152); work (15)
H22: at (2.509, 4.461, 2.285); moved by (-0.012, 0.031, -0.017); force (430, -54, 437); work (7)
H23: at (-0.982, -1.844, 1.462); moved by (0.004, -0.001, -0.028); force (-399, 11, 2717); work (39)
H24: at (-1.833, -3.644, 0.004); moved by (-0.006, 0.003, 0.002); force (-87, -141, 4); work (0)

Sum of the work: 348 meV. Energy above the relaxed shape: 345 meV

C[C@H](OS(C)(=O)=O)c1ccc(C(F)(F)F)cc1

C1: at (-1.052, 2.484, -1.470); moved by (-0.016, -0.138, -0.076); force (2588, 5778, 5395); work (624)
C2: at (-0.245, 1.961, -0.193); moved by (-0.007, 0.003, 0.103); force (2343, -5960, -7740); work (416)
O3: at (1.273, 2.002, -0.443); moved by (0.115, -0.095, 0.253); force (-2517, 74, -3658); work (611)
S4: at (2.533, 1.888, 0.429); moved by (0.243, -0.069, 0.022); force (-15357, -5021, 11495); work (1566)
C5: at (2.684, 0.175, 0.361); moved by (-0.057, -0.086, 0.068); force (13054, 7992, 3067); work (611)
O6: at (1.890, 2.238, 1.787); moved by (0.179, 0.045, 0.097); force (3136, -1651, -2937); work (-101)
O7: at (3.304, 2.757, -0.119); moved by (-0.073, 0.018, -0.056); force (10996, 8142, -5998); work (160)
C8: at (-0.517, 0.455, -0.042); moved by (0.059, -0.051, 0.048); force (-1064, 4791, 4318); work (50)
C9: at (-1.045, 0.046, 1.218); moved by (-0.089, -0.006, 0.049); force (2800, 13805, 1642); work (126)
C10: at (-1.388, -1.087, 1.407); moved by (-0.139, 0.204, 0.029); force (-527, -13165, -1796); work (1332)
C11: at (-1.033, -1.948, 0.288); moved by (0.117, 0.237, -0.033); force (-4831, -5884, 5784); work (1075)
C12: at (-1.383, -3.516, 0.503); moved by (0.024, 0.130, -0.044); force (-695, -2956, 738); work (217)
F13: at (-1.884, -4.287, -0.702); moved by (0.038, -0.053, -0.165); force (972, 2827, 3430); work (339)
F14: at (-0.275, -4.295, 0.845); moved by (0.000, 0.007, 0.001); force (-2101, 1899, -407); work (-6)
F15: at (-2.374, -3.763, 1.639); moved by (-0.119, 0.092, 0.081); force (2799, 849, -3642); work (275)
C16: at (-0.834, -1.624, -0.937); moved by (-0.072, 0.122, 0.006); force (409, -246, 1671); work (25)
C17: at (-0.425, -0.395, -1.024); moved by (0.055, 0.009, 0.120); force (1489, 4685, -6730); work (342)
H18: at (-0.784, 2.036, -2.342); moved by (0.095, -0.085, 0.005); force (330, -970, -2385); work (-51)
H19: at (-2.043, 2.532, -1.111); moved by (0.053, -0.044, 0.038); force (-1401, -758, -299); work (26)
H20: at (-0.831, 3.789, -1.383); moved by (-0.094, 0.126, 0.111); force (-236, -3815, -1027); work (286)
H21: at (-0.267, 2.567, 0.527); moved by (0.093, 0.074, -0.116); force (-1292, 4120, 6290); work (272)
H22: at (2.930, 0.001, -0.513); moved by (-0.123, -0.055, 0.213); force (1985, -1837, -8665); work (994)
H23: at (3.622, -0.006, 0.874); moved by (0.051, -0.126, -0.107); force (-399, -772, 935); work (12)
H24: at (1.935, -0.200, 0.568); moved by (0.040, 0.156, -0.013); force (-12564, -6406, 4434); work (780)
H25: at (-1.156, 0.762, 2.187); moved by (-0.148, 0.011, 0.194); force (486, -985, -2813); work (314)
H26: at (-1.569, -1.678, 2.223); moved by (-0.021, -0.039, -0.133); force (-1094, -321, 2400); work (142)
H27: at (-0.750, -2.386, -1.516); moved by (-0.059, 0.063, 0.245); force (441, -3941, -4713); work (714)
H28: at (-0.212, 0.000, -2.057); moved by (-0.041, 0.063, 0.067); force (252, -275, 1208); work (-27)

Sum of the work: 11126 meV. Energy above the relaxed shape: 11138 meV

NC(=O)[C@@H]1[C@H]2CCC[C@H]21

N1: at (-1.312, -1.626, -2.320); moved by (0.004, -0.001, 0.121); force (2397, 582, -667); work (36)
C2: at (-1.600, -0.884, -1.064); moved by (-0.053, 0.156, 0.167); force (-1885, -7833, -10947); work (1475)
O3: at (-2.641, -1.099, -0.698); moved by (0.013, -0.076, 0.026); force (-9108, 300, 4634); work (10)
C4: at (-0.538, -0.424, -0.605); moved by (-0.177, -0.018, -0.006); force (15274, 6810, 5790); work (1430)
C5: at (-0.277, -0.542, 0.948); moved by (0.048, -0.104, 0.034); force (-4355, 2439, -3205); work (286)
C6: at (1.010, -0.370, 1.571); moved by (-0.027, -0.065, 0.012); force (865, 1529, -1935); work (73)
C7: at (1.594, 0.866, 0.750); moved by (-0.101, -0.017, -0.087); force (3917, 873, 2269); work (304)
C8: at (0.550, 1.884, 0.418); moved by (0.023, 0.096, 0.009); force (-1702, -7045, -1495); work (364)
C9: at (-0.647, 0.938, 0.151); moved by (-0.010, 0.096, -0.061); force (1506, -3129, 1381); work (200)
H10: at (-0.341, -1.789, -2.700); moved by (0.043, -0.018, 0.076); force (-1870, 524, 737); work (17)
H11: at (-2.045, -2.108, -2.807); moved by (0.022, 0.042, 0.045); force (-263, 35, 283); work (-4)
H12: at (0.492, -0.552, -1.196); moved by (-0.082, -0.082, -0.055); force (-2675, 287, 998); work (-70)
H13: at (-1.163, -0.997, 1.360); moved by (-0.051, 0.006, -0.030); force (166, -149, 619); work (14)
H14: at (1.624, -1.245, 1.551); moved by (-0.013, -0.032, 0.060); force (690, -446, -183); work (3)
H15: at (0.821, -0.119, 2.581); moved by (-0.079, -0.040, -0.036); force (123, 486, 1127); work (35)
H16: at (2.233, 0.606, -0.130); moved by (-0.005, 0.072, -0.089); force (-916, -232, 596); work (33)
H17: at (2.356, 1.412, 1.423); moved by (-0.058, 0.008, -0.044); force (-755, -973, -821); work (-36)
H18: at (0.252, 2.502, 1.110); moved by (-0.022, 0.016, -0.100); force (-1180, 3037, 4262); work (176)
H19: at (0.695, 2.419, -0.401); moved by (-0.066, 0.044, 0.077); force (1321, 2260, -3748); work (138)
H20: at (-1.634, 1.263, 0.150); moved by (0.019, 0.055, -0.026); force (-1553, 645, 303); work (1)

Sum of the work: 4484 meV. Energy above the relaxed shape: 4366 meV

CC(C)/C=C/C(=O)C[SiH3]

C1: at (-0.068, 2.574, -0.070); moved by (-0.091, -0.043, -0.054); force (493, 131, 2801); work (101)
C2: at (0.334, 1.421, -1.045); moved by (0.200, -0.143, 0.073); force (-9539, 7016, -1468); work (1509)
C3: at (-1.058, 1.775, -2.198); moved by (-0.066, 0.045, -0.061); force (732, -1767, 1477); work (109)
C4: at (-0.035, 0.227, -0.608); moved by (-0.126, 0.034, -0.086); force (2808, -9431, 3907); work (505)
C5: at (0.996, -0.877, -0.519); moved by (-0.079, -0.169, 0.082); force (-1116, 10704, -4701); work (1053)
C6: at (0.909, -2.060, 0.108); moved by (-0.143, -0.004, 0.101); force (3024, -2178, -2036); work (315)
O7: at (1.933, -2.728, -0.104); moved by (-0.097, 0.048, -0.012); force (228, -1527, 1314); work (56)
C8: at (-0.264, -2.538, 0.662); moved by (-0.105, -0.028, -0.116); force (327, -4228, 5740); work (291)
Si9: at (-0.313, -1.977, 2.692); moved by (-0.209, -0.012, 0.114); force (19797, 7886, -10116); work (2693)
H10: at (-0.061, 3.719, -0.378); moved by (-0.107, 0.099, 0.063); force (34, -2710, 92); work (133)
H11: at (-1.191, 2.338, 0.520); moved by (-0.272, -0.165, -0.004); force (3567, 603, -1736); work (531)
H12: at (0.844, 2.378, 0.622); moved by (0.007, -0.147, -0.078); force (-1871, 1212, 188); work (103)
H13: at (1.174, 1.491, -1.507); moved by (0.081, -0.195, 0.121); force (5278, 773, -2852); work (34)
H14: at (-1.084, 2.687, -2.697); moved by (-0.114, -0.041, -0.124); force (757, 1954, -501); work (52)
H15: at (-0.943, 1.028, -2.921); moved by (-0.036, 0.027, 0.021); force (-18, -1166, -1225); work (28)
H16: at (-2.081, 1.670, -1.774); moved by (-0.119, 0.076, -0.117); force (1023, -229, 511); work (99)
H17: at (-0.927, 0.075, -0.003); moved by (-0.105, 0.126, -0.018); force (-125, 192, -387); work (-22)
H18: at (1.996, -0.503, -1.195); moved by (0.000, -0.026, -0.069); force (-2655, -1719, 2291); work (57)
H19: at (-0.095, -3.709, 0.747); moved by (0.069, -0.109, -0.019); force (-1036, 2309, -280); work (159)
H20: at (-1.177, -2.175, 0.387); moved by (-0.091, -0.024, 0.057); force (-2226, 622, -1412); work (-54)
H21: at (1.227, -2.482, 3.231); moved by (0.092, -0.030, 0.021); force (-2488, 589, -550); work (129)
H22: at (-0.180, -0.526, 2.689); moved by (-0.028, -0.034, 0.022); force (-474, 363, 202); work (-3)
H23: at (-1.149, -2.469, 3.118); moved by (0.124, 0.055, -0.165); force (-16518, -9396, 8740); work (2004)

Sum of the work: 9883 meV. Energy above the relaxed shape: 9320 meV